## Reaction enthalpies from bond strengths (calculated, gas phase, 298.15 K, bond dissociation enthalpies in kJ/mol, ±2 kJ/mol)

O=Cc1c[nH]c2cc(O)ccc12 + C -> CO + O=Cc1c[nH]c2ccccc12; broken O-C in O=Cc1c[nH]c2cc(O)ccc12 463, C-H in C 438; formed O-C in CO 384, C-H in O=Cc1c[nH]c2ccccc12 473; ΔH 901 - 857 = 44 kJ/mol

CCC(=C=O)C(F)(F)F + C -> CC(F)(F)F + CCC=C=O; broken C-C in CCC(=C=O)C(F)(F)F 410, C-H in C 438; formed C-C in CC(F)(F)F 430, C-H in CCC=C=O 423; ΔH 848 - 853 = -5 kJ/mol

C=CC(O)C(=O)OCC(=O)OC + Cl -> CCl + C=CC(O)C(=O)OCC(=O)O; broken C-O in C=CC(O)C(=O)OCC(=O)OC 378, Cl-H in Cl 431; formed C-Cl in CCl 350, O-H in C=CC(O)C(=O)OCC(=O)O 468; ΔH 809 - 818 = -9 kJ/mol